Conformers, computed (isolated molecules, atoms numbered as in the SMILES, hydrogens last, machine-learned potential, ±0.004 eV)

c1nc2c(c3c1OCN3)CCCC2

conformer	shape	relative energy (eV)
1	differs in other angles	0.000
2	differs in other angles	0.118

c1nc2c(c3nn[nH]c13)CCCCS2

conformer	shape	relative energy (eV)
1	differs in other angles	0.000
2	differs in other angles	0.068
3	differs in other angles	0.068

c1nc2c(c3snnc13)CCCC2

conformer	shape	relative energy (eV)
1	differs in other angles	0.000
2	differs in other angles	0.162

c1nc2c(cc1NC[C@H]1SCN[C@@H]3CCC[C@H]31)CCSC2

conformer	shape	relative energy (eV)
1	C5-C6-N7-C8 165°; C6-N7-C8-C9 -177°; N7-C8-C9-S10 55°; C8 on C9 axial; C14 on C13 equatorial; C16 on C17 equatorial	0.000
2	C5-C6-N7-C8 -21°; C6-N7-C8-C9 -176°; N7-C8-C9-S10 55°; C8 on C9 axial; C14 on C13 equatorial; C16 on C17 equatorial	0.002
3	C5-C6-N7-C8 27°; C6-N7-C8-C9 67°; N7-C8-C9-S10 63°; C8 on C9 axial; C14 on C13 equatorial; C16 on C17 equatorial	0.016